Isomers, computed (isolated molecules, 298.15 K):

C5H8O3Si (±0.8 kJ/mol)

isomer: relative enthalpy (kJ/mol)
- O=CCC(=O)/C=C(/O)[SiH3]: 16.4
- O=CCC(=O)/C=C(\O)[SiH3]: 0.0

C5H7F3O3S (±0.9 kJ/mol)

- C[S@@](=O)C[C@H](C=O)OC(F)(F)F: 0.3
- C[S@@](=O)C[C@@H](C=O)OC(F)(F)F: 0.0

C13H11NO2 (±3 kJ/mol)

- O=[N+]([O-])C(c1ccccc1)c1ccccc1: 288.3
- C=C/C=C(\C#N)C(=O)c1ccc(OC)cc1: 196.7
- N#Cc1ccc(C(=O)C(=O)C2CCC2)cc1: 166.3
- C=C/C=C(\CO)C(=O)c1ccc(C#N)cc1: 173.5
- N#Cc1ccc(C(=O)CC(=O)C2CC2)cc1: 139.6
- O=C(O)[C@@H](c1ccccc1)c1ccncc1: 0.0